Acidities (computed, gas phase, 298.15 K, ±0.02 eV)

CSc1ncccc1NC(C)=O

ion formed,atom,deprotonation enthalpy (eV)
CSc1ncccc1[N-]C(C)=O,N,14.823
[CH2-]C(=O)Nc1cccnc1SC,C,15.764

CSc1ncccc1S(C)(=O)=O

ion formed,atom,deprotonation enthalpy (eV)
[CH2-]S(=O)(=O)c1cccnc1SC,C,15.581